Bond dissociation enthalpies (computed, gas phase, 298.15 K, some bonds left out, ±2 kJ/mol)

C=CC(C)CCO

bond: radicals formed | bond dissociation enthalpy (kJ/mol)
- C-C: C=C[CH]C + [CH2]CO | 311.0
- C-C: C=C[CH]CCO + methyl radical, [CH3] | 316.1
- C-H: C=C[C](C)CCO + hydrogen atom, [H] | 351.4
- C-C: [CH2]C(C)C=C + [CH2]O | 365.5
- C-O: [CH2]CC(C)C=C + hydroxyl radical, [OH] | 395.1
- C-H: C=CC(C)C[CH]O + hydrogen atom, [H] | 398.8
- C-C: vinyl radical, [CH]=C + C[CH]CCO | 415.9
- C-H: C=CC(C)[CH]CO + hydrogen atom, [H] | 416.8
- C-H: [CH2]C(C=C)CCO + hydrogen atom, [H] | 427.2
- O-H: C=CC(C)CC[O] + hydrogen atom, [H] | 439.0
- C-H: C=[C]C(C)CCO + hydrogen atom, [H] | 451.9
- C-H: [CH]=CC(C)CCO + hydrogen atom, [H] | 465.0

COCC(O)=CC(C)=O

- C-O: methoxy radical, C[O] + [CH2]C(O)=CC(C)=O | 305.3
- C-H: CO[CH]C(O)=CC(C)=O + hydrogen atom, [H] | 349.9
- C-O: methyl radical, [CH3] + CC(=O)C=C(O)C[O] | 351.0
- C-C: COCC(O)=C[C]=O + methyl radical, [CH3] | 372.8
- O-H: COCC([O])=CC(C)=O + hydrogen atom, [H] | 398.0
- C-H: [CH2]C(=O)C=C(O)COC + hydrogen atom, [H] | 401.7
- C-H: [CH2]OCC(O)=CC(C)=O + hydrogen atom, [H] | 405.3
- C-C: [CH]=C(O)COC + acetyl radical, C[C]=O | 458.3
- C-H: COCC(O)=[C]C(C)=O + hydrogen atom, [H] | 491.6
- C-O: COC[C]=CC(C)=O + hydroxyl radical, [OH] | 503.8

NC(=O)COCC1CC1

- C-O: [CH2]C(N)=O + [O]CC1CC1 | 346.6
- C-O: NC(=O)C[O] + [CH2]C1CC1 | 348.2
- C-C: N[C]=O + [CH2]OCC1CC1 | 355.8
- C-H: NC(=O)[CH]OCC1CC1 + hydrogen atom, [H] | 373.2
- C-H: NC(=O)CO[CH]C1CC1 + hydrogen atom, [H] | 395.7
- C-C: [CH2]OCC(N)=O + [CH]1CC1 | 404.6
- C-N: amino radical, [NH2] + O=[C]COCC1CC1 | 422.0
- C-H: NC(=O)COC[C]1CC1 + hydrogen atom, [H] | 450.3
- C-H: NC(=O)COCC1[CH]C1 + hydrogen atom, [H] | 456.1
- N-H: [NH]C(=O)COCC1CC1 + hydrogen atom, [H] | 486.7